Electron affinities of radicals, calculated (gas phase, 298.15 K, machine-learned potential, ±2 kJ/mol):

radical	anion	electron affinity (kJ/mol)
[CH2]C(=O)CC(=O)Nc1cccc(N)c1	[CH2-]C(=O)CC(=O)Nc1cccc(N)c1	263.5
CC(=O)[CH]C(=O)Nc1cccc(N)c1	CC(=O)[CH-]C(=O)Nc1cccc(N)c1	294.6
CC(=O)CC(=O)[N]c1cccc(N)c1	CC(=O)CC(=O)[N-]c1cccc(N)c1	289.8
CC(=O)CC(=O)Nc1cccc([NH])c1	CC(=O)CC(=O)Nc1cccc([NH-])c1	196.1